**Reaction thermochemistry, computed (gas phase, 298.15 K, ±3 kJ/mol)**

| reaction | type | reaction enthalpy (kJ/mol) | ΔG (kJ/mol) | log10 K |
| --- | --- | --- | --- | --- |
| Fc1ccccc1NCCl + hydrogen chloride, Cl = CNc1ccccc1F + chlorine, ClCl | reverse of the chlorination of a saturated carbon | 133.7 | 131.0 | -23.0 |
| CNc1ccc(Cl)cc1F + hydrogen chloride, Cl = CNc1ccccc1F + chlorine, ClCl | reverse of the chlorination of the aromatic ring | 119.5 | 117.7 | -20.6 |
| CNc1cc(Cl)ccc1F + hydrogen chloride, Cl = CNc1ccccc1F + chlorine, ClCl | reverse of the chlorination of the aromatic ring | 122.3 | 120.5 | -21.1 |
| CNc1cccc([N+](=O)[O-])c1F + water, O = CNc1ccccc1F + nitric acid, O[N+](=O)[O-] | reverse of the nitration of the aromatic ring with nitric acid | 100.6 | 95.5 | -16.7 |
| CNc1cc([N+](=O)[O-])ccc1F + water, O = CNc1ccccc1F + nitric acid, O[N+](=O)[O-] | reverse of the nitration of the aromatic ring with nitric acid | 130.6 | 125.2 | -21.9 |